## Calculated bond dissociation enthalpy by substituent (isolated molecules, 298.15 K, ±2 kJ/mol)

{"substituent": "amino", "molecule": "NCC(O)N=O", "product": "[CH2]N + O=N[CH]O", "bond_dissociation_enthalpy_kj_per_mol": 240.7}
{"substituent": "silyl", "molecule": "O=NC(O)C[SiH3]", "product": "O=N[CH]O + [CH2][SiH3]", "bond_dissociation_enthalpy_kj_per_mol": 256.6}
{"substituent": "isopropyl", "molecule": "CC(C)CC(O)N=O", "product": "[CH2]C(C)C + O=N[CH]O", "bond_dissociation_enthalpy_kj_per_mol": 268.0}
{"substituent": "H", "molecule": "CC(O)N=O", "product": "[CH3] + O=N[CH]O", "bond_dissociation_enthalpy_kj_per_mol": 270.1}
{"substituent": "2-hydroxyethyl", "molecule": "O=NC(O)CCCO", "product": "O=N[CH]O + [CH2]CCO", "bond_dissociation_enthalpy_kj_per_mol": 272.5}
{"substituent": "methylsulfonyl", "molecule": "CS(=O)(=O)CC(O)N=O", "product": "[CH2]S(C)(=O)=O + O=N[CH]O", "bond_dissociation_enthalpy_kj_per_mol": 273.9}